Proton affinities, calculated (isolated molecules, 298.15 K, from a machine-learned potential, ±0.5 kcal/mol)

C=CC(=C)CC(=O)O

{"ion_formed": "C=CC(=C)CC(O)=[OH+]", "atom": "O", "proton_affinity_kcal_per_mol": 197.8}

CCc1cnc(C)nc1

{"ion_formed": "CCc1cnc(C)[nH+]c1", "atom": "N", "proton_affinity_kcal_per_mol": 221.8}

CC(=O)CC1CCC(C#N)C1=O

{"ion_formed": "CC(=[OH+])CC1CCC(C#N)C1=O", "atom": "O", "proton_affinity_kcal_per_mol": 204.9}
{"ion_formed": "CC(=O)CC1CCC(C#[NH+])C1=O", "atom": "N", "proton_affinity_kcal_per_mol": 197.7}

O=CN1CCC(Cc2ccccc2)CC1=O

{"ion_formed": "O=CN1CCC(Cc2ccccc2)CC1=[OH+]", "atom": "O", "proton_affinity_kcal_per_mol": 211.4}
{"ion_formed": "O=C1CC(Cc2ccccc2)CCN1C=[OH+]", "atom": "O", "proton_affinity_kcal_per_mol": 210.2}

CC(C)c1ccncc1C(C)C

{"ion_formed": "CC(C)c1cc[nH+]cc1C(C)C", "atom": "N", "proton_affinity_kcal_per_mol": 232.8}

COC(=O)N1CCC(C(N)=O)CC1=O

{"ion_formed": "COC(=O)N1CCC(C(N)=O)CC1=[OH+]", "atom": "O", "proton_affinity_kcal_per_mol": 228.1}
{"ion_formed": "COC(=[OH+])N1CCC(C(N)=O)CC1=O", "atom": "O", "proton_affinity_kcal_per_mol": 225.5}
{"ion_formed": "COC(=O)N1CCC(C(N)=[OH+])CC1=O", "atom": "O", "proton_affinity_kcal_per_mol": 213.6}